Conformers, calculated (isolated molecules, atoms numbered as in the SMILES, hydrogens last, ±0.4 kJ/mol)

COC(=O)[C@H](O)C[C@H]1CC[C@@H](NS(=O)(=O)[C@@H]2CCCCO2)NC1:

{"conformer": "1", "shape": "C1-O2-C3-O4 0°; O2-C3-C5-O6 -174°; C3-C5-O6-H28 -2°; C3-C5-C7-C8 -171°; C5-C7-C8-C9 164°; hydrogen bond O6-H···O4 2.02 Å; hydrogen bond N22-H···O21 2.25 Å", "delta_e_kj_per_mol": 0.00}
{"conformer": "2", "shape": "C1-O2-C3-O4 0°; O2-C3-C5-O6 -17°; C3-C5-O6-H28 30°; C3-C5-C7-C8 -178°; C5-C7-C8-C9 64°", "delta_e_kj_per_mol": 9.54}
{"conformer": "3", "shape": "C1-O2-C3-O4 1°; O2-C3-C5-O6 24°; C3-C5-O6-H28 -33°; C3-C5-C7-C8 -171°; C5-C7-C8-C9 -73°", "delta_e_kj_per_mol": 13.71}
{"conformer": "4", "shape": "C1-O2-C3-O4 2°; O2-C3-C5-O6 -151°; C3-C5-O6-H28 -29°; C3-C5-C7-C8 -58°; C5-C7-C8-C9 91°; hydrogen bond O6-H···O4 2.18 Å", "delta_e_kj_per_mol": 13.90}
{"conformer": "5", "shape": "C1-O2-C3-O4 2°; O2-C3-C5-O6 -109°; C3-C5-O6-H28 -59°; C3-C5-C7-C8 -77°; C5-C7-C8-C9 -70°", "delta_e_kj_per_mol": 21.46}

COC(=O)[C@H](O)C[C@H]1NCc2nnc(F)nc2N1:

{"conformer": "1", "shape": "C1-O2-C3-O4 0°; O2-C3-C5-O6 -177°; C3-C5-O6-H23 0°; C3-C5-C7-C8 -175°; C5-C7-C8-N9 171°; hydrogen bond O6-H···O4 2.01 Å; hydrogen bond N18-H···O6 2.03 Å", "delta_e_kj_per_mol": 0.00}
{"conformer": "2", "shape": "C1-O2-C3-O4 0°; O2-C3-C5-O6 -178°; C3-C5-O6-H23 0°; C3-C5-C7-C8 -177°; C5-C7-C8-N9 69°; hydrogen bond O6-H···O4 2.04 Å", "delta_e_kj_per_mol": 5.92}
{"conformer": "3", "shape": "C1-O2-C3-O4 0°; O2-C3-C5-O6 -172°; C3-C5-O6-H23 -8°; C3-C5-C7-C8 -177°; C5-C7-C8-N9 -68°; hydrogen bond O6-H···O4 2.04 Å; hydrogen bond N9-H···O6 2.08 Å", "delta_e_kj_per_mol": 7.22}
{"conformer": "4", "shape": "C1-O2-C3-O4 2°; O2-C3-C5-O6 -179°; C3-C5-O6-H23 13°; C3-C5-C7-C8 76°; C5-C7-C8-N9 -176°; hydrogen bond O6-H···O4 2.08 Å", "delta_e_kj_per_mol": 8.98}
{"conformer": "5", "shape": "C1-O2-C3-O4 -1°; O2-C3-C5-O6 -161°; C3-C5-O6-H23 -63°; C3-C5-C7-C8 55°; C5-C7-C8-N9 61°; hydrogen bond O6-H···N9 2.13 Å", "delta_e_kj_per_mol": 10.11}

COC(=O)[C@H](O)C[C@@H]1NCc2nnc(F)nc2N1:

{"conformer": "1", "shape": "C1-O2-C3-O4 0°; O2-C3-C5-O6 176°; C3-C5-O6-H23 14°; C3-C5-C7-C8 59°; C5-C7-C8-N9 -168°; hydrogen bond O6-H···O4 2.05 Å; hydrogen bond N18-H···O6 2.10 Å", "delta_e_kj_per_mol": 0.00}
{"conformer": "2", "shape": "C1-O2-C3-O4 -5°; O2-C3-C5-O6 -14°; C3-C5-O6-H23 21°; C3-C5-C7-C8 71°; C5-C7-C8-N9 -59°", "delta_e_kj_per_mol": 7.95}
{"conformer": "3", "shape": "C1-O2-C3-O4 -5°; O2-C3-C5-O6 -10°; C3-C5-O6-H23 16°; C3-C5-C7-C8 70°; C5-C7-C8-N9 -61°", "delta_e_kj_per_mol": 7.99}
{"conformer": "4", "shape": "C1-O2-C3-O4 -1°; O2-C3-C5-O6 -25°; C3-C5-O6-H23 38°; C3-C5-C7-C8 59°; C5-C7-C8-N9 -174°; hydrogen bond N18-H···O6 2.05 Å", "delta_e_kj_per_mol": 8.84}
{"conformer": "5", "shape": "C1-O2-C3-O4 0°; O2-C3-C5-O6 -178°; C3-C5-O6-H23 0°; C3-C5-C7-C8 -179°; C5-C7-C8-N9 -78°; hydrogen bond O6-H···O4 2.02 Å; hydrogen bond N9-H···O6 2.12 Å", "delta_e_kj_per_mol": 10.31}